**Deprotonation enthalpies, computed (isolated molecules, 298.15 K, ±0.5 kcal/mol)**

CSCNC(=O)NCC=O

ion formed	atom	deprotonation enthalpy (kcal/mol)
CSCNC(=O)N[CH-]C=O	C	341.4
CSCNC(=O)[N-]CC=O	N	346.6
CSC[N-]C(=O)NCC=O	N	348.0

O=NOCC(=O)CS

ion formed	atom	deprotonation enthalpy (kcal/mol)
O=NOCC(=O)C[S-]	S	336.2
O=NOCC(=O)[CH-]S	C	344.3
O=NO[CH-]C(=O)CS	C	345.8

CC(=O)Oc1cccc(C(=O)CS)c1

ion formed	atom	deprotonation enthalpy (kcal/mol)
CC(=O)Oc1cccc(C(=O)C[S-])c1	S	339.9
CC(=O)Oc1cccc(C(=O)[CH-]S)c1	C	346.7
[CH2-]C(=O)Oc1cccc(C(=O)CS)c1	C	353.4